Calculated reaction thermochemistry (isolated molecules, 298.15 K, ±0.5 to 1.2 kcal/mol):

reaction                                                                                           type                                heat of reaction (kcal/mol)
CC(=O)OC(CC1CCC1)c1ccc(Cl)cc1 + ClCl ⇌ CC(=O)OC(c1ccc(Cl)cc1)C(Cl)C1CCC1 + Cl                      chlorination of a saturated carbon  -30.2
C=Cc1ccccc1CSC1CC([Si](C)(C)C)CC(NO)CCN1 + ClCl ⇌ C=Cc1ccccc1CSC1CC([Si](C)(C)CCl)CC(NO)CCN1 + Cl  chlorination of a saturated carbon  -24.1
CCc1ocnc1F + ClCl ⇌ CC(Cl)c1ocnc1F + Cl                                                            chlorination of a saturated carbon  -28.0
ClCC1COO1 + ClCl ⇌ ClCC1(Cl)COO1 + Cl                                                              chlorination of a saturated carbon  -30.7